**Isomers, computed (gas phase, 298.15 K, ±1 kJ/mol)**

C5H8ClNS:

isomer	relative enthalpy (kJ/mol)
C=C[C@@H](N)S/C=C\Cl	0.0
C=C[C@@H](N)S/C=C/Cl	2.2

C12H8F3NO2:

isomer	relative enthalpy (kJ/mol)
N#Cc1ccc(CC(=O)/C=C(\O)C(F)(F)F)cc1	0.0
N#Cc1ccc(CC(=O)/C=C(/O)C(F)(F)F)cc1	53.1

C6H11ClN2O:

isomer	relative enthalpy (kJ/mol)
CC(=O)N[C@@H]1CNC[C@@H]1Cl	0.0
CC(=O)N[C@@H]1CNC[C@H]1Cl	0.5

C16H20F3N3O:

isomer	relative enthalpy (kJ/mol)
O=C(Nc1ccccc1)N[C@@H]1C[C@H]2CCC[C@H]2N(C(F)(F)F)C1	0.0
O=C(Nc1ccccc1)N[C@@H]1C[C@H]2CCC[C@@H]2N(C(F)(F)F)C1	2.8
O=C(Nc1ccccc1)N[C@@H]1C[C@@H]2CCC[C@H]2N(C(F)(F)F)C1	7.4
O=C(Nc1ccccc1)N[C@@H]1C[C@@H]2CCC[C@@H]2N(C(F)(F)F)C1	7.9

C9H18O3:

isomer	relative enthalpy (kJ/mol)
CCO[C@@]1(O)CCCC[C@H](O)C1	0.0
CCO[C@@]1(O)CCCC[C@@H](O)C1	8.8

C10H14O4:

isomer	relative enthalpy (kJ/mol)
C=C[C@@H](CC(=O)O)C[C@H](C=C)C(=O)O	0.0
C=C[C@@H](CC(=O)O)C[C@@H](C=C)C(=O)O	2.4